Proton affinities (calculated, isolated molecules, 298.15 K, ±0.5 kcal/mol):

CS(=O)(=O)CNC(=O)C(S)CC(F)(F)F

ion formed                           atom  proton affinity (kcal/mol)
CS(=O)(=O)CNC(=[OH+])C(S)CC(F)(F)F   O     203.5
CS(=O)(=O)CNC(=O)C([SH2+])CC(F)(F)F  S     184.1

COc1ccc(CC(=NO)[N+](=O)[O-])cc1

ion formed                           atom  proton affinity (kcal/mol)
COc1ccc(CC(=[NH+]O)[N+](=O)[O-])cc1  N     198.7
C[OH+]c1ccc(CC(=NO)[N+](=O)[O-])cc1  O     186.1

ONc1ccnnc1

ion formed       atom  proton affinity (kcal/mol)
ONc1cc[nH+]nc1   N     229.1
ONc1ccn[nH+]c1   N     223.8
O[NH2+]c1ccnnc1  N     188.1
[OH2+]Nc1ccnnc1  O     166.3

C[SiH2]CS

ion formed      atom  proton affinity (kcal/mol)
C[SiH2]C[SH2+]  S     191.4

CCC(O)(CS(C)=O)OC

ion formed             atom  proton affinity (kcal/mol)
CCC(O)(CS(C)=[OH+])OC  O     218.9

NC(C(=O)O)C(F)(F)F

ion formed               atom  proton affinity (kcal/mol)
[NH3+]C(C(=O)O)C(F)(F)F  N     202.3
NC(C(O)=[OH+])C(F)(F)F   O     192.1

CC(=O)c1cocc1CN

ion formed            atom  proton affinity (kcal/mol)
CC(=O)c1cocc1C[NH3+]  N     231.4

O=CCNC(=O)NCS

ion formed         atom  proton affinity (kcal/mol)
O=CCNC(=[OH+])NCS  O     214.2

CC(=O)Oc1ccc(C(N)=O)nc1

ion formed                   atom  proton affinity (kcal/mol)
CC(=O)Oc1ccc(C(N)=O)[nH+]c1  N     221.2
CC(=O)Oc1ccc(C(N)=[OH+])nc1  O     215.9

C=Cc1ccc(N)cc1

ion formed           atom  proton affinity (kcal/mol)
C=Cc1ccc([NH3+])cc1  N     210.9